Calculated positions (bohr), displacements from the relaxed shape (bohr), forces (hartree/bohr, ±0.00018) and work on the way back, half of force times distance (hartree), distorted molecules. Atoms in the order of the SMILES, hydrogens last

CP(C)C(=O)CC(=O)CF

Positions:
C1 -1.864 -3.058 -3.986
P2 1.219 -1.670 -2.957
C3 2.082 -3.613 -0.328
C4 -0.055 1.075 -1.383
O5 -2.175 1.889 -1.715
C6 1.739 2.590 0.377
C7 0.301 4.160 2.222
O8 0.513 6.428 2.263
C9 -1.514 2.856 3.906
F10 -1.085 0.255 3.867
H11 -1.432 -4.955 -4.807
H12 -2.751 -1.912 -5.390
H13 -3.083 -3.229 -2.336
H14 0.598 -3.674 1.171
H15 2.414 -5.510 -1.021
H16 3.848 -2.959 0.530
H17 3.000 1.325 1.316
H18 2.962 3.830 -0.831
H19 -1.284 3.451 5.914
H20 -3.465 3.165 3.355

Displacements:
C1 -0.048 0.049 -0.035
P2 0.015 0.013 0.114
C3 -0.002 0.027 0.003
C4 0.000 -0.034 -0.009
O5 0.014 0.010 -0.003
C6 -0.015 0.026 0.050
C7 0.005 0.002 0.033
O8 0.036 0.001 -0.057
C9 -0.004 0.067 -0.032
F10 -0.003 0.051 -0.023
H11 0.026 0.009 -0.042
H12 -0.028 0.020 -0.016
H13 -0.008 0.053 -0.001
H14 -0.015 0.016 0.064
H15 -0.008 0.041 0.001
H16 0.010 0.005 0.027
H17 0.004 0.063 -0.015
H18 0.054 0.024 0.011
H19 -0.033 -0.014 0.052
H20 -0.029 0.019 0.046

Forces:
C1 0.0239 -0.0203 0.0106
P2 -0.0116 -0.0010 -0.0329
C3 -0.0067 -0.0053 0.0306
C4 0.0017 0.0223 0.0218
O5 -0.0021 -0.0027 -0.0046
C6 0.0081 0.0013 -0.0297
C7 0.0045 0.0117 -0.0157
O8 -0.0021 0.0069 0.0064
C9 -0.0074 -0.0132 0.0342
F10 -0.0004 -0.0001 -0.0018
H11 -0.0058 0.0144 0.0071
H12 -0.0034 0.0084 -0.0078
H13 -0.0019 -0.0020 -0.0024
H14 0.0112 -0.0009 -0.0111
H15 0.0004 -0.0040 -0.0013
H16 -0.0034 -0.0008 -0.0025
H17 0.0081 -0.0111 0.0095
H18 -0.0139 -0.0077 0.0106
H19 0.0003 0.0004 -0.0163
H20 0.0003 0.0034 -0.0047

Work:
C1 0.0013
P2 0.0020
C3 0.0000
C4 0.0005
O5 0.0000
C6 0.0008
C7 0.0002
O8 0.0002
C9 0.0010
F10 0.0000
H11 0.0002
H12 -0.0002
H13 0.0000
H14 0.0004
H15 0.0001
H16 0.0001
H17 0.0004
H18 0.0004
H19 0.0004
H20 0.0001

Sum of the work: 0.0079 hartree. Energy above the relaxed shape: 0.0078 hartree

CC(=O)CSCNC(C)=O

Positions:
C1 5.314 0.251 -3.567
C2 2.699 -0.840 -2.595
O3 0.802 -0.763 -3.600
C4 2.847 -1.392 0.270
S5 2.760 1.465 2.112
C6 -0.208 3.005 0.699
N7 -2.184 0.940 0.761
C8 -3.949 0.763 2.744
C9 -5.566 -1.373 2.458
O10 -3.619 1.861 4.640
H11 6.514 1.128 -2.437
H12 4.832 0.734 -5.928
H13 6.419 -1.804 -4.119
H14 1.419 -2.635 0.679
H15 4.526 -2.164 0.709
H16 0.021 3.480 -0.941
H17 -0.746 4.196 2.180
H18 -2.547 -0.266 -0.820
H19 -5.210 -3.093 3.708
H20 -6.161 -2.045 0.262
H21 -7.519 -0.406 3.104

Displacements:
C1 0.077 0.396 0.261
C2 -0.084 -0.035 -0.033
O3 0.029 0.004 0.075
C4 -0.020 0.051 0.055
S5 0.051 0.023 0.060
C6 0.038 0.256 -0.121
N7 0.109 -0.055 0.043
C8 -0.078 0.114 0.017
C9 0.251 0.036 0.052
O10 0.093 -0.051 -0.002
H11 0.185 -0.004 0.203
H12 -0.050 0.036 -0.266
H13 0.081 0.067 -0.051
H14 0.122 0.039 -0.024
H15 -0.120 0.166 -0.038
H16 -0.064 -0.031 0.114
H17 -0.029 -0.064 0.050
H18 -0.164 -0.119 -0.020
H19 0.094 -0.109 0.080
H20 -0.202 0.036 -0.207
H21 0.119 0.289 0.075

Forces:
C1 -0.0721 -0.1330 -0.1594
C2 0.1450 0.0450 0.0999
O3 -0.1101 -0.0056 -0.0791
C4 -0.0221 0.0403 -0.0373
S5 -0.0140 0.0160 -0.0158
C6 -0.0331 -0.1449 0.1853
N7 -0.0162 0.0060 -0.0316
C8 0.0879 -0.0296 -0.0663
C9 -0.1223 -0.0400 -0.0332
O10 -0.0069 0.0486 0.0618
H11 0.0448 0.0525 0.0478
H12 0.0218 0.0062 0.0761
H13 -0.0250 0.0505 0.0195
H14 -0.0388 -0.0277 0.0177
H15 0.0612 -0.0294 0.0162
H16 0.0295 0.0655 -0.1779
H17 -0.0064 0.0307 0.0110
H18 0.0156 0.0345 0.0307
H19 -0.0006 0.0294 -0.0180
H20 0.0266 0.0177 0.0609
H21 0.0352 -0.0327 -0.0084

Work:
C1 0.0499
C2 0.0085
O3 0.0046
C4 -0.0002
S5 0.0006
C6 0.0304
N7 0.0017
C8 0.0057
C9 0.0169
O10 0.0016
H11 -0.0089
H12 0.0106
H13 -0.0002
H14 0.0031
H15 0.0064
H16 0.0121
H17 0.0006
H18 0.0036
H19 0.0024
H20 0.0087
H21 0.0029

Sum of the work: 0.1611 hartree. Energy above the relaxed shape: 0.1639 hartree

O=C(O)Cc1ccc(C(=O)O)o1

Positions:
O1 3.652 -4.243 -2.500
C2 1.427 -4.565 -2.810
O3 0.481 -6.618 -3.980
C4 -0.684 -2.832 -2.028
C5 0.097 -0.622 -0.485
C6 2.335 0.363 0.316
C7 1.707 2.557 1.748
C8 -0.978 2.502 1.540
C9 -2.634 4.530 2.812
O10 -4.899 4.429 2.639
O11 -1.400 6.364 4.090
O12 -1.868 0.803 0.344
H13 1.912 -7.643 -4.460
H14 -2.085 -3.948 -1.009
H15 -1.627 -2.199 -3.754
H16 4.172 -0.399 -0.077
H17 2.968 3.837 2.694
H18 -2.696 7.460 4.753

Displacements:
O1 0.000 0.000 0.000
C2 0.000 0.000 0.000
O3 0.000 0.000 0.000
C4 0.000 0.000 0.000
C5 0.000 0.000 0.000
C6 0.000 0.000 0.000
C7 0.000 0.000 0.000
C8 -0.121 -0.232 -0.162
C9 0.000 0.000 0.000
O10 0.000 0.000 0.000
O11 0.000 0.000 0.000
O12 0.000 0.000 0.000
H13 0.000 0.000 0.000
H14 0.000 0.000 0.000
H15 0.000 0.000 0.000
H16 0.000 0.000 0.000
H17 0.000 0.000 0.000
H18 0.000 0.000 0.000

Forces:
O1 -0.0001 -0.0002 -0.0001
C2 0.0001 0.0005 0.0005
O3 -0.0002 -0.0004 -0.0002
C4 -0.0015 0.0004 -0.0005
C5 0.0124 -0.0260 -0.0165
C6 0.0003 0.0036 0.0025
C7 -0.0423 -0.0222 -0.0176
C8 0.0982 0.2018 0.1417
C9 0.0006 -0.0310 -0.0210
O10 -0.0050 0.0055 0.0034
O11 0.0053 -0.0112 -0.0072
O12 -0.0602 -0.1190 -0.0834
H13 0.0000 0.0001 0.0000
H14 0.0001 -0.0009 -0.0003
H15 0.0001 -0.0009 -0.0004
H16 -0.0004 -0.0018 -0.0012
H17 -0.0063 0.0023 0.0010
H18 -0.0013 -0.0009 -0.0005

Work:
O1 0.0000
C2 0.0000
O3 0.0000
C4 0.0000
C5 0.0000
C6 0.0000
C7 0.0000
C8 0.0408
C9 0.0000
O10 0.0000
O11 0.0000
O12 0.0000
H13 0.0000
H14 0.0000
H15 0.0000
H16 0.0000
H17 0.0000
H18 0.0000

Sum of the work: 0.0408 hartree. Energy above the relaxed shape: 0.0364 hartree

CS[C@H]1CC[C@@H]1[Si](C)(C)C

Positions:
C1 5.941 -3.312 3.064
S2 2.720 -3.826 2.233
C3 2.474 -1.099 0.126
C4 3.676 -1.014 -2.493
C5 1.219 0.236 -3.635
C6 -0.179 -0.911 -1.376
Si7 -2.973 1.137 0.255
C8 -3.980 -0.626 3.012
C9 -1.597 4.180 0.902
C10 -5.338 1.497 -2.193
H11 7.267 -3.316 1.381
H12 6.135 -1.624 4.145
H13 6.365 -4.844 4.358
H14 2.856 0.668 1.261
H15 3.906 -2.992 -3.277
H16 5.426 0.253 -2.588
H17 1.235 2.359 -3.537
H18 0.688 -0.395 -5.521
H19 -0.956 -2.724 -1.674
H20 -4.757 -2.335 2.531
H21 -2.659 -0.905 4.336
H22 -5.579 0.543 3.964
H23 -3.210 5.391 1.785
H24 -0.811 5.211 -0.731
H25 -0.176 4.144 2.590
H26 -6.857 2.483 -1.519
H27 -6.203 -0.447 -2.684
H28 -4.758 2.152 -3.983

Displacements:
C1 0.041 0.016 0.016
S2 0.037 -0.029 0.195
C3 0.122 -0.030 0.070
C4 -0.018 -0.042 0.039
C5 -0.046 0.030 0.003
C6 0.048 -0.079 -0.051
Si7 -0.137 0.069 0.122
C8 0.048 -0.028 0.007
C9 -0.002 -0.075 -0.129
C10 0.086 0.057 0.051
H11 0.095 -0.029 -0.051
H12 0.055 -0.041 0.021
H13 -0.040 0.069 0.105
H14 0.090 0.045 0.094
H15 -0.085 -0.113 -0.031
H16 -0.017 0.153 0.077
H17 -0.117 0.093 0.098
H18 0.021 0.035 -0.022
H19 -0.059 0.015 0.099
H20 0.023 0.121 0.010
H21 -0.154 -0.021 -0.030
H22 -0.052 0.070 0.033
H23 -0.105 -0.022 -0.040
H24 0.016 -0.051 -0.136
H25 -0.068 0.028 0.137
H26 0.111 -0.097 -0.028
H27 -0.001 -0.056 0.101
H28 -0.023 -0.212 -0.028

Forces:
C1 0.0157 -0.0164 -0.0123
S2 -0.0010 0.0167 -0.0204
C3 -0.0392 0.0053 0.0018
C4 0.0272 0.0146 -0.0176
C5 0.0148 -0.0004 0.0095
C6 -0.0184 0.0464 0.0488
Si7 0.0585 -0.0394 -0.0379
C8 -0.0710 0.0691 -0.0056
C9 0.0014 0.0468 0.0584
C10 -0.0090 -0.0723 -0.0141
H11 -0.0172 -0.0014 0.0210
H12 0.0024 0.0166 0.0036
H13 0.0083 -0.0043 -0.0019
H14 -0.0035 -0.0175 -0.0124
H15 0.0035 0.0254 0.0083
H16 -0.0167 -0.0264 -0.0043
H17 0.0032 -0.0207 -0.0024
H18 -0.0005 0.0023 0.0012
H19 -0.0027 -0.0255 -0.0090
H20 -0.0205 -0.0437 -0.0139
H21 0.0546 -0.0087 0.0485
H22 0.0231 -0.0200 -0.0125
H23 0.0246 -0.0137 -0.0186
H24 -0.0031 -0.0056 0.0094
H25 -0.0190 -0.0009 -0.0344
H26 -0.0418 0.0337 0.0134
H27 0.0143 0.0239 0.0104
H28 0.0121 0.0158 -0.0170

Work:
C1 -0.0001
S2 0.0022
C3 0.0024
C4 0.0009
C5 0.0003
C6 0.0035
Si7 0.0077
C8 0.0027
C9 0.0055
C10 0.0028
H11 0.0013
H12 0.0002
H13 0.0004
H14 0.0011
H15 0.0017
H16 0.0020
H17 0.0013
H18 0.0000
H19 0.0006
H20 0.0029
H21 0.0048
H22 0.0015
H23 0.0008
H24 0.0005
H25 0.0017
H26 0.0041
H27 0.0002
H28 0.0016

Sum of the work: 0.0549 hartree. Energy above the relaxed shape: 0.0559 hartree

C#CCCC(=O)SCC(=O)OC

Positions:
C1 -8.121 -2.426 -5.519
C2 -6.313 -2.452 -4.311
C3 -3.755 -2.686 -2.824
C4 -2.563 0.080 -2.923
C5 -0.275 0.235 -1.613
O6 0.535 -1.272 -0.307
S7 1.923 3.148 -1.784
C8 4.355 2.515 -0.302
C9 3.258 2.029 3.106
O10 1.416 2.825 3.739
O11 4.765 0.491 4.167
C12 4.321 -0.104 6.381
H13 -9.766 -2.922 -6.595
H14 -2.647 -3.910 -2.826
H15 -4.492 -2.133 -0.840
H16 -1.958 0.232 -5.164
H17 -3.753 1.692 -3.083
H18 4.848 0.544 -0.484
H19 5.480 3.715 -0.096
H20 6.112 -0.987 7.244
H21 2.718 -0.801 6.690
H22 4.441 1.769 7.595

Displacements:
C1 0.090 0.041 -0.025
C2 0.002 -0.023 -0.079
C3 0.251 -0.364 -0.098
C4 -0.059 0.005 0.362
C5 -0.168 0.045 0.127
O6 -0.141 0.260 0.161
S7 0.419 0.025 0.177
C8 0.273 0.161 -0.393
C9 -0.012 0.095 0.303
O10 0.040 0.100 -0.030
O11 -0.278 -0.106 0.149
C12 -0.159 -0.218 -0.242
H13 0.121 -0.400 -0.002
H14 0.193 0.065 0.284
H15 -0.017 0.258 -0.117
H16 0.029 0.070 0.116
H17 -0.124 -0.065 -0.189
H18 -0.221 -0.146 0.106
H19 0.107 -0.242 -0.130
H20 0.073 0.030 -0.075
H21 0.010 0.107 -0.090
H22 0.102 -0.111 -0.065

Forces:
C1 -0.1118 -0.0118 -0.0729
C2 0.1649 -0.0272 0.0824
C3 -0.2551 0.2985 0.0530
C4 -0.0062 -0.0276 -0.1444
C5 0.0466 0.1075 -0.0118
O6 0.0407 -0.1050 0.0744
S7 -0.1586 0.0575 -0.1151
C8 -0.0996 -0.2515 0.1168
C9 0.1172 -0.0163 -0.1475
O10 -0.1442 0.0623 0.0648
O11 0.0737 0.0070 -0.1622
C12 0.1459 0.0625 0.2009
H13 0.0043 0.0114 0.0041
H14 0.1692 -0.2042 -0.0142
H15 0.0080 -0.0423 -0.0169
H16 -0.0020 -0.0009 0.0469
H17 -0.0176 0.0084 0.0200
H18 0.0220 -0.0011 -0.0054
H19 0.1818 0.1816 0.0204
H20 -0.0368 -0.0073 -0.0139
H21 -0.1295 -0.0724 0.0314
H22 -0.0130 -0.0289 -0.0107

Work:
C1 0.0044
C2 0.0028
C3 0.0889
C4 0.0260
C5 0.0022
O6 0.0105
S7 0.0427
C8 0.0568
C9 0.0238
O10 0.0007
O11 0.0227
C12 0.0427
H13 0.0020
H14 -0.0077
H15 0.0045
H16 -0.0027
H17 0.0011
H18 0.0026
H19 0.0136
H20 0.0009
H21 0.0059
H22 -0.0013

Sum of the work: 0.3434 hartree. Energy above the relaxed shape: 0.3347 hartree